Hydrogenation of the C=O bond with [H][H] by substituent, computed (isolated molecules, 298.15 K, from a machine-learned potential, ±3 kJ/mol)

substituent	molecule	product	reaction enthalpy (kJ/mol)
difluoromethyl	N#CCC(O)C(=O)CC(F)F	N#CCC(O)C(O)CC(F)F	-78.1
allyl	C=CCCC(=O)C(O)CC#N	C=CCCC(O)C(O)CC#N	-63.8
4-methoxyphenyl	COc1ccc(CC(=O)C(O)CC#N)cc1	COc1ccc(CC(O)C(O)CC#N)cc1	-67.9
H	CC(=O)C(O)CC#N	CC(O)C(O)CC#N	-66.3
nitro	N#CCC(O)C(=O)C[N+](=O)[O-]	N#CCC(O)C(O)C[N+](=O)[O-]	-94.8
4-chlorophenyl	N#CCC(O)C(=O)Cc1ccc(Cl)cc1	N#CCC(O)C(O)Cc1ccc(Cl)cc1	-71.5
methoxycarbonyl	COC(=O)CC(=O)C(O)CC#N	COC(=O)CC(O)C(O)CC#N	-72.4